Bonds broken and formed (computed, gas phase, 298.15 K, bond dissociation enthalpies in kcal/mol, ±0.6 kcal/mol)

c1cc(C[SiH2]C2CCC2)ccn1 + chlorine (ClCl) -> ClC[SiH2]C1CCC1 + Clc1ccncc1: ΔH -16.6 kcal/mol
  broken: C-C in c1cc(C[SiH2]C2CCC2)ccn1 102.6, Cl-Cl in chlorine (ClCl) 57.8
  formed: C-Cl in ClC[SiH2]C1CCC1 81.0, C-Cl in Clc1ccncc1 96.0

O=C(S)CCl + hydrogen sulfide (S) -> O=C(S)S + chloromethane (CCl): ΔH -0.1 kcal/mol
  broken: C-C in O=C(S)CCl 76.4, S-H in hydrogen sulfide (S) 90.9
  formed: C-S in O=C(S)S 68.3, C-H in chloromethane (CCl) 99.1

CC(=O)OC1CC(=O)N(CN)C1 + chlorine (ClCl) -> hydrogen chloride (Cl) + CC(=O)OC1CN(CN)C(=O)C1Cl: ΔH -25.9 kcal/mol
  broken: H-C in CC(=O)OC1CC(=O)N(CN)C1 96.8, Cl-Cl in chlorine (ClCl) 57.8
  formed: H-Cl in hydrogen chloride (Cl) 103.0, C-Cl in CC(=O)OC1CN(CN)C(=O)C1Cl 77.5